**Computed bonds broken and formed (isolated molecules, 298.15 K, bond dissociation enthalpies in kJ/mol, ±2 kJ/mol)**

CCc1c[nH]c(N)n1 + chloromethane (CCl) → methane (C) + CCc1nc(N)[nH]c1Cl; broken H-C in CCc1c[nH]c(N)n1 501.5, C-Cl in chloromethane (CCl) 349.7; formed H-C in methane (C) 438.0, C-Cl in CCc1nc(N)[nH]c1Cl 424.8; ΔH 851.2 - 862.8 = -11.6 kJ/mol